Heats of reaction, computed (gas phase, 298.15 K, machine-learned potential, ±0.8 kcal/mol)

| reaction | type | reaction enthalpy (kcal/mol) | ΔG (kcal/mol) |
| --- | --- | --- | --- |
| CC(C)c1cnn[nH]1 + C (methane) ⇌ CCC (propane) + Cc1cnn[nH]1 | exchange of groups with methane | 3.6 | 1.6 |
| CC(C)c1cnn[nH]1 + ClCl (chlorine) ⇌ CC(C)c1[nH]nnc1Cl + Cl (hydrogen chloride) | chlorination of the aromatic ring | -27.0 | -26.4 |
| CC(C)c1cnn[nH]1 + ClCl (chlorine) ⇌ CC(C)(Cl)c1cnn[nH]1 + Cl (hydrogen chloride) | chlorination of a saturated carbon | -31.2 | -30.1 |
| CC(C)c1cnn[nH]1 + O[N+](=O)[O-] (nitric acid) ⇌ CC(C)c1[nH]nnc1[N+](=O)[O-] + O (water) | nitration of the aromatic ring with nitric acid | -26.2 | -24.4 |
| CC(C)c1cnn[nH]1 + ClCl (chlorine) ⇌ CC(CCl)c1cnn[nH]1 + Cl (hydrogen chloride) | chlorination of a saturated carbon | -28.9 | -28.1 |
| CC(C)c1cnn[nH]1 + C (methane) ⇌ CC (ethane) + CCc1cnn[nH]1 | exchange of groups with methane | 4.0 | 2.9 |
| COC(=O)c1cc(O)cc(OC)n1 + O[N+](=O)[O-] (nitric acid) ⇌ COC(=O)c1cc(O)c([N+](=O)[O-])c(OC)n1 + O (water) | nitration of the aromatic ring with nitric acid | -25.9 | -23.9 |
| COC(=O)c1cc(O)cc(OC)n1 + ClCl (chlorine) ⇌ COc1cc(O)cc(C(=O)OCCl)n1 + Cl (hydrogen chloride) | chlorination of a saturated carbon | -28.0 | -27.1 |
| COC(=O)c1cc(O)cc(OC)n1 + O (water) ⇌ CO (methanol) + COc1cc(O)cc(C(=O)O)n1 | hydrolysis of the C(=O)-O bond | 2.2 | 1.3 |
| COC(=O)c1cc(O)cc(OC)n1 + O[N+](=O)[O-] (nitric acid) ⇌ COC(=O)c1nc(OC)cc(O)c1[N+](=O)[O-] + O (water) | nitration of the aromatic ring with nitric acid | -26.4 | -24.4 |
| COC(=O)c1cc(O)cc(OC)n1 + ClCl (chlorine) ⇌ COC(=O)c1nc(OC)cc(O)c1Cl + Cl (hydrogen chloride) | chlorination of the aromatic ring | -25.0 | -24.3 |
| COC(=O)c1cc(O)cc(OC)n1 + ClCl (chlorine) ⇌ COC(=O)c1cc(O)cc(OCCl)n1 + Cl (hydrogen chloride) | chlorination of a saturated carbon | -29.4 | -28.6 |
| COC(=O)c1cc(O)cc(OC)n1 + C (methane) ⇌ COC=O (methyl formate) + COc1cc(O)cc(C)n1 | exchange of groups with methane | 5.7 | 3.1 |
| COC(=O)c1cc(O)cc(OC)n1 + ClCl (chlorine) ⇌ COC(=O)c1cc(O)c(Cl)c(OC)n1 + Cl (hydrogen chloride) | chlorination of the aromatic ring | -28.3 | -27.6 |